**Calculated bond strengths (isolated molecules, 298.15 K, ±2 kJ/mol)**

**O=C(O)C1CCCCC1[N+](=O)[O-]**

bond	radicals formed	bond dissociation enthalpy (kJ/mol)
C-N	O=C(O)C1[CH]CCCC1 + O=[N+][O-]	265
C-C	O=[C]O + O=[N+]([O-])C1[CH]CCCC1	385
C-H	O=C(O)[C]1CCCCC1[N+](=O)[O-] + hydrogen atom, [H]	390
C-H	O=C(O)C1CCCC[C]1[N+](=O)[O-] + hydrogen atom, [H]	402
C-H	O=C(O)C1CC[CH]CC1[N+](=O)[O-] + hydrogen atom, [H]	417
C-H	O=C(O)C1C[CH]CCC1[N+](=O)[O-] + hydrogen atom, [H]	417
C-H	O=C(O)C1[CH]CCCC1[N+](=O)[O-] + hydrogen atom, [H]	419
C-H	O=C(O)C1CCC[CH]C1[N+](=O)[O-] + hydrogen atom, [H]	420
C-O	O=[C]C1CCCCC1[N+](=O)[O-] + hydroxyl radical, [OH]	462
O-H	[O]C(=O)C1CCCCC1[N+](=O)[O-] + hydrogen atom, [H]	465

**C=CC=CC(=O)P(C)C**

bond	radicals formed	bond dissociation enthalpy (kJ/mol)
C-P	C=CC=C[C]=O + C[P]C	262
C-P	C=CC=CC(=O)[P]C + methyl radical, [CH3]	297
C-C	[CH]=CC=C + CP(C)[C]=O	374
C-H	[CH2]P(C)C(=O)C=CC=C + hydrogen atom, [H]	400
C-H	C=[C]C=CC(=O)P(C)C + hydrogen atom, [H]	402
C-H	C=C[C]=CC(=O)P(C)C + hydrogen atom, [H]	417
C-H	C=CC=[C]C(=O)P(C)C + hydrogen atom, [H]	454
C-H	[CH]=CC=CC(=O)P(C)C + hydrogen atom, [H]	466
C-C	vinyl radical, [CH]=C + [CH]=CC(=O)P(C)C	481

**C=Cc1cccc(NC(=O)CC(N)=O)c1**

bond	radicals formed	bond dissociation enthalpy (kJ/mol)
C-C	[CH2]C(=O)Nc1cccc(C=C)c1 + N[C]=O	361
C-C	C=Cc1cccc(N[C]=O)c1 + [CH2]C(N)=O	363
C-N	C=Cc1cccc([NH])c1 + NC(=O)C[C]=O	364
C-H	C=Cc1cccc(NC(=O)[CH]C(N)=O)c1 + hydrogen atom, [H]	386
N-H	C=Cc1cccc([N]C(=O)CC(N)=O)c1 + hydrogen atom, [H]	411
C-N	C=Cc1cccc(NC(=O)C[C]=O)c1 + amino radical, [NH2]	427
C-H	C=[C]c1cccc(NC(=O)CC(N)=O)c1 + hydrogen atom, [H]	435
C-H	[CH]=Cc1cccc(NC(=O)CC(N)=O)c1 + hydrogen atom, [H]	465
C-H	C=Cc1[c]c(NC(=O)CC(N)=O)ccc1 + hydrogen atom, [H]	471
C-H	C=Cc1c[c]cc(NC(=O)CC(N)=O)c1 + hydrogen atom, [H]	472
C-H	C=Cc1[c]ccc(NC(=O)CC(N)=O)c1 + hydrogen atom, [H]	473
C-N	C=Cc1c[c]ccc1 + [NH]C(=O)CC(N)=O	473
C-H	C=Cc1cc[c]c(NC(=O)CC(N)=O)c1 + hydrogen atom, [H]	476
N-H	C=Cc1cccc(NC(=O)CC([NH])=O)c1 + hydrogen atom, [H]	480
C-C	vinyl radical, [CH]=C + NC(=O)CC(=O)Nc1c[c]ccc1	485